**Computed conformers (gas phase, atoms numbered as in the SMILES, hydrogens last, ±0.004 eV)**

CP(C)COC[N+](=O)[O-]:

{"conformer": "1", "shape": "C1-P2-C4-O5 77°; P2-C4-O5-C6 75°; C4-O5-C6-N7 80°; O5-C6-N7-O8 176°", "relative_energy_ev": 0.000}
{"conformer": "2", "shape": "C1-P2-C4-O5 -76°; P2-C4-O5-C6 172°; C4-O5-C6-N7 -79°; O5-C6-N7-O8 179°", "relative_energy_ev": 0.009}
{"conformer": "3", "shape": "C1-P2-C4-O5 -79°; P2-C4-O5-C6 -63°; C4-O5-C6-N7 95°; O5-C6-N7-O8 5°", "relative_energy_ev": 0.041}
{"conformer": "4", "shape": "C1-P2-C4-O5 -97°; P2-C4-O5-C6 48°; C4-O5-C6-N7 71°; O5-C6-N7-O8 6°", "relative_energy_ev": 0.058}
{"conformer": "5", "shape": "C1-P2-C4-O5 -52°; P2-C4-O5-C6 -177°; C4-O5-C6-N7 -76°; O5-C6-N7-O8 97°", "relative_energy_ev": 0.059}

CP(C)COCc1ccc(C#N)cc1:

{"conformer": "1", "shape": "C1-P2-C4-O5 -52°; P2-C4-O5-C6 173°; C4-O5-C6-C7 -71°; O5-C6-C7-C8 138°", "relative_energy_ev": 0.000}
{"conformer": "2", "shape": "C1-P2-C4-O5 -51°; P2-C4-O5-C6 177°; C4-O5-C6-C7 178°; O5-C6-C7-C8 -34°", "relative_energy_ev": 0.019}
{"conformer": "3", "shape": "C1-P2-C4-O5 -51°; P2-C4-O5-C6 179°; C4-O5-C6-C7 179°; O5-C6-C7-C8 109°", "relative_energy_ev": 0.032}
{"conformer": "4", "shape": "C1-P2-C4-O5 77°; P2-C4-O5-C6 77°; C4-O5-C6-C7 70°; O5-C6-C7-C8 -140°", "relative_energy_ev": 0.047}

CP(C)COCc1ccc(C(F)(F)F)cc1:

{"conformer": "1", "shape": "C1-P2-C4-O5 -49°; P2-C4-O5-C6 -174°; C4-O5-C6-C7 71°; O5-C6-C7-C8 41°; C9-C10-C11-F12 42°", "relative_energy_ev": 0.000}
{"conformer": "2", "shape": "C1-P2-C4-O5 49°; P2-C4-O5-C6 177°; C4-O5-C6-C7 -70°; O5-C6-C7-C8 -43°; C9-C10-C11-F12 30°", "relative_energy_ev": 0.001}
{"conformer": "3", "shape": "C1-P2-C4-O5 -48°; P2-C4-O5-C6 -172°; C4-O5-C6-C7 71°; O5-C6-C7-C8 -133°; C9-C10-C11-F12 153°", "relative_energy_ev": 0.003}
{"conformer": "4", "shape": "C1-P2-C4-O5 -50°; P2-C4-O5-C6 178°; C4-O5-C6-C7 178°; O5-C6-C7-C8 -35°; C9-C10-C11-F12 29°", "relative_energy_ev": 0.024}
{"conformer": "5", "shape": "C1-P2-C4-O5 -178°; P2-C4-O5-C6 -78°; C4-O5-C6-C7 -70°; O5-C6-C7-C8 140°; C9-C10-C11-F12 27°", "relative_energy_ev": 0.051}

CP(C)COCc1ccc(F)cc1:

{"conformer": "1", "shape": "C1-P2-C4-O5 50°; P2-C4-O5-C6 174°; C4-O5-C6-C7 -70°; O5-C6-C7-C8 129°", "relative_energy_ev": 0.000}
{"conformer": "2", "shape": "C1-P2-C4-O5 53°; P2-C4-O5-C6 -171°; C4-O5-C6-C7 70°; O5-C6-C7-C8 49°", "relative_energy_ev": 0.000}
{"conformer": "3", "shape": "C1-P2-C4-O5 -51°; P2-C4-O5-C6 180°; C4-O5-C6-C7 -178°; O5-C6-C7-C8 -116°", "relative_energy_ev": 0.028}
{"conformer": "4", "shape": "C1-P2-C4-O5 50°; P2-C4-O5-C6 -180°; C4-O5-C6-C7 177°; O5-C6-C7-C8 -3°", "relative_energy_ev": 0.034}
{"conformer": "5", "shape": "C1-P2-C4-O5 -175°; P2-C4-O5-C6 176°; C4-O5-C6-C7 -70°; O5-C6-C7-C8 -49°", "relative_energy_ev": 0.060}